**Conformers (calculated, isolated molecules, atoms numbered as in the SMILES, hydrogens last, machine-learned potential, ±0.4 kJ/mol)**

C[C@@]1(/C=N\OC(F)F)CCCNC1

conformer  shape                                                                                       relative energy (kJ/mol)
1          C1-C2-C3-N4 61°; C3-N4-O5-C6 170°; N4-O5-C6-F7 -85°; C1 on C2 equatorial; C3 on C2 axial    0.0
2          C1-C2-C3-N4 62°; C3-N4-O5-C6 -170°; N4-O5-C6-F7 -160°; C1 on C2 equatorial; C3 on C2 axial  0.2
3          C1-C2-C3-N4 64°; C3-N4-O5-C6 173°; N4-O5-C6-F7 161°; C1 on C2 equatorial; C3 on C2 axial    8.0
4          C1-C2-C3-N4 -64°; C3-N4-O5-C6 -172°; N4-O5-C6-F7 84°; C1 on C2 equatorial; C3 on C2 axial   8.0

CC1(C=O)CC1

conformer  shape             relative energy (kJ/mol)
1          C1-C2-C3-O4 -1°   0.0
2          C1-C2-C3-O4 180°  4.6